Acidities of CC(=O)c1c[nH]c2cc(CN)ccc12, computed (isolated molecules, 298.15 K, machine-learned potential, ±2 kJ/mol)

{"ion_formed": "CC(=O)c1c[n-]c2cc(CN)ccc12", "atom": "N", "deprotonation_enthalpy_kj_per_mol": 1401}
{"ion_formed": "[CH2-]C(=O)c1c[nH]c2cc(CN)ccc12", "atom": "C", "deprotonation_enthalpy_kj_per_mol": 1533}
{"ion_formed": "CC(=O)c1c[nH]c2cc(C[NH-])ccc12", "atom": "N", "deprotonation_enthalpy_kj_per_mol": 1623}